Vibrations of C=C[C@H](C[C@H](C=C)C(N)=O)c1cccs1, C12H15NOS (computed, gas phase, harmonic):

Harmonic vibrations (cm^-1): 27, 35, 36, 52, 66, 81, 107, 157, 174, 202, 229, 255, 280, 312, 338, 376, 426, 447, 492, 531, 558, 593, 611, 626, 655, 680, 703, 707, 738, 764, 839, 853, 873, 912, 924, 934, 948, 952, 977, 1014, 1027, 1046, 1060, 1089, 1099, 1115, 1132, 1168, 1194, 1228, 1257, 1263, 1290, 1315, 1321, 1325, 1347, 1361, 1381, 1400, 1460, 1461, 1482, 1491, 1576, 1619, 1685, 1691, 1762, 3025, 3042, 3048, 3100, 3134, 3139, 3142, 3148, 3205, 3222, 3233, 3235, 3254, 3607, 3748
Zero-point energy: 6.659 eV
Entropy at 298.15 K (vibrations below 60 cm^-1 counted as 60): 538.1 J/(mol K)
Rotational constants (GHz): 0.667, 0.378, 0.339